Geometry and vibrations of C=C[C@@H]1S[C@@H]1OC(=O)c1ccc([C@H](C)CC#N)nn1, C13H13N3O2S, computed (isolated molecules, Å, at the energy minimum)

Vibrational wavenumbers, cm⁻¹: 12, 24, 26, 46, 49, 63, 82, 102, 126, 176, 191, 217, 237, 247, 264, 270, 310, 339, 353, 371, 388, 402, 452, 478, 530, 544, 558, 650, 656, 682, 724, 746, 759, 816, 819, 865, 881, 881, 908, 914, 938, 968, 974, 1015, 1017, 1030, 1043, 1064, 1069, 1102, 1111, 1135, 1147, 1170, 1182, 1220, 1229, 1263, 1287, 1306, 1322, 1338, 1351, 1364, 1388, 1414, 1426, 1468, 1470, 1477, 1507, 1510, 1602, 1626, 1684, 1778, 2297, 3040, 3055, 3073, 3123, 3126, 3129, 3150, 3163, 3181, 3187, 3194, 3223, 3246
Zero-point energy: 152.0 kcal/mol
Entropy at 298.15 K (vibrations below 60 cm^-1 counted as 60): 594.1 J/(mol K)
Rotational constants (GHz): 0.791, 0.129, 0.125

32
C=C[C@@H]1S[C@@H]1OC(=O)c1ccc([C@H](C)CC#N)nn1 C13H13N3O2S
C 2.592 -4.055 -2.208
C 2.827 -3.198 -1.214
C 4.066 -2.407 -1.133
S 4.845 -2.235 0.529
C 4.042 -1.053 -0.528
O 2.799 -0.573 -0.057
C 2.075 0.043 -1.000
O 2.438 0.217 -2.136
C 0.740 0.502 -0.504
C -0.106 1.157 -1.400
C -1.331 1.551 -0.919
C -1.623 1.267 0.419
C -2.923 1.693 1.050
C -2.725 2.991 1.832
C -3.461 0.577 1.957
C -4.788 0.910 2.471
N -5.838 1.201 2.857
N -0.763 0.638 1.221
N 0.422 0.251 0.762
H 1.672 -4.619 -2.251
H 3.312 -4.211 -3.000
H 2.108 -3.054 -0.418
H 4.774 -2.555 -1.937
H 4.653 -0.277 -0.966
H 0.215 1.325 -2.417
H -2.054 2.060 -1.541
H -3.644 1.866 0.249
H -1.985 2.839 2.617
H -3.661 3.309 2.287
H -2.372 3.787 1.177
H -2.778 0.420 2.790
H -3.528 -0.364 1.411